# Geometry (computed, gas phase, Å, at the energy minimum)

13
C5H4N2O2
H 0.84 2.37 -0.08
H -0.30 3.19 1.02
C 0.43 -2.14 -2.05
O -0.24 1.19 1.25
C 0.20 -1.43 -0.84
N 0.63 -2.72 -3.04
C -0.19 -1.21 1.25
O 0.01 -2.15 0.28
H -0.36 -1.56 2.25
N 0.14 -0.15 -0.68
C -0.11 0.01 0.66
H -0.91 2.28 -0.39
C -0.14 2.33 0.38
SMILES: COc1coc(C#N)n1